Computed deprotonation enthalpies of CP(C)c1csc(N)c1 (gas phase, 298.15 K, ±2 kJ/mol)

ion formed,atom,deprotonation enthalpy (kJ/mol)
CP(C)c1csc([NH-])c1,N,1490.0